**Effects of one substituent (computed, gas phase, 298.15 K, from a machine-learned potential, ±0.02 eV)**

Bond dissociation enthalpy

| substituent | molecule | product | bond dissociation enthalpy (eV) |
| --- | --- | --- | --- |
| 4-fluorophenyl | C=CCC(CC=O)c1ccc(F)cc1 | [CH2]C=C + O=CC[CH]c1ccc(F)cc1 | 2.734 |
| dihydroxyboryl | C=CCC(CC=O)B(O)O | [CH2]C=C + O=CC[CH]B(O)O | 2.971 |
| methyl | C=CCC(C)CC=O | [CH2]C=C + C[CH]CC=O | 3.188 |
| cyclobutyl | C=CCC(CC=O)C1CCC1 | [CH2]C=C + O=CC[CH]C1CCC1 | 3.189 |
| allyl | C=CCC(CC=C)CC=O | [CH2]C=C + C=CC[CH]CC=O | 3.210 |
| H | C=CCCCC=O | [CH2]C=C + [CH2]CC=O | 3.246 |

| substituent | molecule | product | bond dissociation enthalpy (eV) |
| --- | --- | --- | --- |
| bromo | Oc1cccc(CCBr)c1 | Oc1cccc([CH]CBr)c1 + [H] | 3.760 |
| H | CCc1cccc(O)c1 | C[CH]c1cccc(O)c1 + [H] | 3.791 |
| ethyl | CCCCc1cccc(O)c1 | CCC[CH]c1cccc(O)c1 + [H] | 3.816 |
| acetamido | CC(=O)NCCc1cccc(O)c1 | CC(=O)NC[CH]c1cccc(O)c1 + [H] | 3.820 |
| methylsulfonyl | CS(=O)(=O)CCc1cccc(O)c1 | CS(=O)(=O)C[CH]c1cccc(O)c1 + [H] | 3.823 |
| methyl | CCCc1cccc(O)c1 | CC[CH]c1cccc(O)c1 + [H] | 3.826 |
| chloro | Oc1cccc(CCCl)c1 | Oc1cccc([CH]CCl)c1 + [H] | 3.839 |
| carboxy | O=C(O)CCc1cccc(O)c1 | O=C(O)C[CH]c1cccc(O)c1 + [H] | 3.850 |
| acetoxy | CC(=O)OCCc1cccc(O)c1 | CC(=O)OC[CH]c1cccc(O)c1 + [H] | 3.857 |
| ethynyl | C#CCCc1cccc(O)c1 | C#CC[CH]c1cccc(O)c1 + [H] | 3.859 |
| amino | NCCc1cccc(O)c1 | NC[CH]c1cccc(O)c1 + [H] | 3.875 |
| fluoro | Oc1cccc(CCF)c1 | Oc1cccc([CH]CF)c1 + [H] | 3.881 |

Deprotonation enthalpy

| substituent | molecule | product | deprotonation enthalpy (eV) |
| --- | --- | --- | --- |
| nitro | COC(=O)CNC(=O)c1cccc([N+](=O)[O-])c1 | COC(=O)C[N-]C(=O)c1cccc([N+](=O)[O-])c1 | 14.762 |
| carbamoyl | COC(=O)CNC(=O)c1cccc(C(N)=O)c1 | COC(=O)C[N-]C(=O)c1cccc(C(N)=O)c1 | 14.931 |
| chloro | COC(=O)CNC(=O)c1cccc(Cl)c1 | COC(=O)C[N-]C(=O)c1cccc(Cl)c1 | 14.959 |
| methoxycarbonyl | COC(=O)CNC(=O)c1cccc(C(=O)OC)c1 | COC(=O)C[N-]C(=O)c1cccc(C(=O)OC)c1 | 14.993 |
| fluoro | COC(=O)CNC(=O)c1cccc(F)c1 | COC(=O)C[N-]C(=O)c1cccc(F)c1 | 15.001 |
| acetamido | COC(=O)CNC(=O)c1cccc(NC(C)=O)c1 | COC(=O)C[N-]C(=O)c1cccc(NC(C)=O)c1 | 15.027 |
| hydroxymethyl | COC(=O)CNC(=O)c1cccc(CO)c1 | COC(=O)C[N-]C(=O)c1cccc(CO)c1 | 15.035 |
| acetoxy | COC(=O)CNC(=O)c1cccc(OC(C)=O)c1 | COC(=O)C[N-]C(=O)c1cccc(OC(C)=O)c1 | 15.041 |
| vinyl | C=Cc1cccc(C(=O)NCC(=O)OC)c1 | C=Cc1cccc(C(=O)[N-]CC(=O)OC)c1 | 15.088 |
| hydroxy | COC(=O)CNC(=O)c1cccc(O)c1 | COC(=O)C[N-]C(=O)c1cccc(O)c1 | 15.135 |
| tert-butyl | COC(=O)CNC(=O)c1cccc(C(C)(C)C)c1 | COC(=O)C[N-]C(=O)c1cccc(C(C)(C)C)c1 | 15.160 |
| dimethylamino | COC(=O)CNC(=O)c1cccc(N(C)C)c1 | COC(=O)C[N-]C(=O)c1cccc(N(C)C)c1 | 15.231 |